# Vibrations of CC(=O)NCOB(O)O, C3H8BNO4, calculated (isolated molecules, harmonic)

Frequencies (harmonic, cm-1): 44, 55, 80, 139, 178, 208, 325, 361, 434, 482, 512, 528, 595, 623, 666, 687, 784, 827, 884, 1013, 1037, 1064, 1103, 1131, 1161, 1186, 1290, 1338, 1394, 1413, 1457, 1472, 1480, 1496, 1519, 1569, 1733, 3062, 3080, 3138, 3145, 3158, 3590, 3657, 3894
Zero-point energy: 353 kJ/mol
Entropy at 298.15 K (vibrations below 60 cm^-1 counted as 60): 408.8 J/(mol K)
Rotational constants (GHz): 3.229, 0.956, 0.837